**Conformers (computed, gas phase, atoms numbered as in the SMILES, hydrogens last, ±0.004 eV)**

O/N=C\c1cocn1

conformer: shape | relative energy (eV)
1: H9-O1-N2-C3 180°; N2-C3-C4-C5 0° | 0.000
2: H9-O1-N2-C3 0°; N2-C3-C4-C5 179°; hydrogen bond O1-H···N8 1.85 Å | 0.161
3: H9-O1-N2-C3 -180°; N2-C3-C4-C5 180° | 0.265

CC[C@H](CBr)c1cnn(C(=O)Oc2nnc(C(C)C)o2)c1

1: C1-C2-C3-C4 -175°; C2-C3-C4-Br5 173°; C2-C3-C6-C7 59°; N8-N9-C10-O11 -177°; N9-C10-O12-C13 -178° | 0.000
2: C1-C2-C3-C4 -176°; C2-C3-C4-Br5 65°; C2-C3-C6-C7 53°; N8-N9-C10-O11 -179°; N9-C10-O12-C13 -179° | 0.001
3: C1-C2-C3-C4 -55°; C2-C3-C4-Br5 -59°; C2-C3-C6-C7 -162°; N8-N9-C10-O11 -179°; N9-C10-O12-C13 -179° | 0.004
4: C1-C2-C3-C4 -55°; C2-C3-C4-Br5 -58°; C2-C3-C6-C7 -140°; N8-N9-C10-O11 -178°; N9-C10-O12-C13 -180° | 0.005
5: C1-C2-C3-C4 -169°; C2-C3-C4-Br5 -62°; C2-C3-C6-C7 49°; N8-N9-C10-O11 179°; N9-C10-O12-C13 -179° | 0.006